**Calculated bond lengths and angles (isolated molecules, atoms numbered as in the SMILES, hydrogens last)**

C=C[C@@H](OC(=O)CN(C)C)c1ccncc1:

bond: length (Å)
C1=C2: 1.330
C2-C3: 1.496
C3-O4: 1.437
O4-C5: 1.347
C5=O6: 1.203
C5-C7: 1.510
C7-N8: 1.457
N8-C9: 1.456
N8-C10: 1.453
C3-C11: 1.512
C11:C12: 1.391
C12:C13: 1.387
C13:N14: 1.337
N14:C15: 1.334
C15:C16: 1.392
C16:C11: 1.389

angle: value (degrees)
C1-C2-C3: 122.8
C2-C3-O4: 106.7
C2-C3-C11: 111.3
O4-C3-C11: 110.1
C3-O4-C5: 115.3
O4-C5-O6: 124.0
O4-C5-C7: 110.8
O6-C5-C7: 125.2
C5-C7-N8: 109.6
C7-N8-C9: 110.9
C7-N8-C10: 109.8
C9-N8-C10: 110.1
C3-C11-C12: 119.8
C3-C11-C16: 122.2

C=C[C@@H](OC(=O)CN)[C@@H]1CO1:

bond: length (Å)
C1=C2: 1.330
C2-C3: 1.492
C3-O4: 1.447
O4-C5: 1.345
C5=O6: 1.204
C5-C7: 1.516
C7-N8: 1.444
C3-C9: 1.506
C9-C10: 1.460
C10-O11: 1.434
O11-C9: 1.422

angle: value (degrees)
C1-C2-C3: 122.8
C2-C3-O4: 106.9
C2-C3-C9: 112.1
O4-C3-C9: 108.1
C3-O4-C5: 116.5
O4-C5-O6: 124.5
O4-C5-C7: 110.5
O6-C5-C7: 125.0
C5-C7-N8: 115.2
C3-C9-C10: 120.6
C3-C9-O11: 114.7
C10-C9-O11: 59.7
C9-C10-O11: 58.8
C10-O11-C9: 61.5

C=C[C@@H](OC(=O)CN)[C@H]1CO1:

bond: length (Å)
C1=C2: 1.331
C2-C3: 1.497
C3-O4: 1.441
O4-C5: 1.346
C5=O6: 1.203
C5-C7: 1.516
C7-N8: 1.444
C3-C9: 1.504
C9-C10: 1.459
C10-O11: 1.433
O11-C9: 1.424

angle: value (degrees)
C1-C2-C3: 122.8
C2-C3-O4: 109.4
C2-C3-C9: 111.1
O4-C3-C9: 108.0
C3-O4-C5: 115.7
O4-C5-O6: 124.5
O4-C5-C7: 110.4
O6-C5-C7: 125.1
C5-C7-N8: 115.2
C3-C9-C10: 123.4
C3-C9-O11: 116.6
C10-C9-O11: 59.6
C9-C10-O11: 59.0
C10-O11-C9: 61.4

C=C[C@@H](OC(=O)CN)OC(F)(F)F:

bond: length (Å)
C1=C2: 1.328
C2-C3: 1.492
C3-O4: 1.409
O4-C5: 1.362
C5=O6: 1.198
C5-C7: 1.512
C7-N8: 1.442
C3-O9: 1.427
O9-C10: 1.346
C10-F11: 1.336
C10-F12: 1.318
C10-F13: 1.334

angle: value (degrees)
C1-C2-C3: 124.1
C2-C3-O4: 111.0
C2-C3-O9: 106.4
O4-C3-O9: 108.6
C3-O4-C5: 117.0
O4-C5-O6: 124.2
O4-C5-C7: 109.9
O6-C5-C7: 125.8
C5-C7-N8: 115.2
C3-O9-C10: 116.3
O9-C10-F11: 112.7
O9-C10-F12: 107.9
O9-C10-F13: 112.4
F11-C10-F12: 108.4

C=C[C@@H](OC(=O)CN)SC:

bond: length (Å)
C1=C2: 1.331
C2-C3: 1.493
C3-O4: 1.449
O4-C5: 1.348
C5=O6: 1.204
C5-C7: 1.516
C7-N8: 1.444
C3-S9: 1.793
S9-C10: 1.801

angle: value (degrees)
C1-C2-C3: 122.3
C2-C3-O4: 109.4
C2-C3-S9: 109.9
O4-C3-S9: 108.3
C3-O4-C5: 115.8
O4-C5-O6: 124.6
O4-C5-C7: 110.4
O6-C5-C7: 125.0
C5-C7-N8: 115.1
C3-S9-C10: 98.5